## Electron affinities of radicals, calculated (isolated molecules, 298.15 K, from a machine-learned potential, ±0.6 kcal/mol)

radical: anion; electron affinity (kcal/mol)
[CH2]C(=O)N1CCC([N+](=O)[O-])CC1=O: [CH2-]C(=O)N1CCC([N+](=O)[O-])CC1=O; 53.6
CC(=O)N1CCC([N+](=O)[O-])[CH]C1=O: CC(=O)N1CCC([N+](=O)[O-])[CH-]C1=O; 66.5